Electron affinities of radicals, computed (isolated molecules, 298.15 K, from a machine-learned potential, ±0.5 kcal/mol)

radical: anion; electron affinity (kcal/mol)
CON1CCC([NH])CC1: CON1CCC([NH-])CC1; 22.9
CSc1cccc(OCC[NH])c1: CSc1cccc(OCC[NH-])c1; 25.9
COC(=O)[CH]C=CCC(=O)OC: COC(=O)[CH-]C=CCC(=O)OC; 42.1
CC(=O)OCC(=O)[CH]C1CC1: CC(=O)OCC(=O)[CH-]C1CC1; 44.5
CC(=O)O[CH]C(=O)CC1CC1: CC(=O)O[CH-]C(=O)CC1CC1; 46.3
[CH2]C(=O)OCC(=O)CC1CC1: [CH2-]C(=O)OCC(=O)CC1CC1; 51.7
[CH2]S(=O)(=O)c1nccc(C(C)(C)C)n1: [CH2-]S(=O)(=O)c1nccc(C(C)(C)C)n1; 53.2
[CH2]S(=O)(=O)OCc1ccco1: [CH2-]S(=O)(=O)OCc1ccco1; 58.3